Bond dissociation enthalpy by substituent, calculated (isolated molecules, 298.15 K, from a machine-learned potential, ±0.6 kcal/mol)

substituent: molecule | product | bond dissociation enthalpy (kcal/mol)
methoxycarbonyl: COC(=O)C(CO)Cc1ccc(F)cc1 | COC(=O)[CH]Cc1ccc(F)cc1 + [CH2]O | 83.4
amino: NC(CO)Cc1ccc(F)cc1 | N[CH]Cc1ccc(F)cc1 + [CH2]O | 82.0
chloro: OCC(Cl)Cc1ccc(F)cc1 | [CH2]O + Fc1ccc(C[CH]Cl)cc1 | 87.5
benzyl: OCC(Cc1ccccc1)Cc1ccc(F)cc1 | [CH2]O + Fc1ccc(C[CH]Cc2ccccc2)cc1 | 86.3
H: OCCCc1ccc(F)cc1 | [CH2]O + [CH2]Cc1ccc(F)cc1 | 87.5
tert-butyl: CC(C)(C)C(CO)Cc1ccc(F)cc1 | CC(C)(C)[CH]Cc1ccc(F)cc1 + [CH2]O | 83.8
phenyl: OCC(Cc1ccc(F)cc1)c1ccccc1 | [CH2]O + Fc1ccc(C[CH]c2ccccc2)cc1 | 76.0